**Isomers, calculated (gas phase, 298.15 K)**

**C10H9Br (±0.5 kcal/mol)**

isomer: relative enthalpy (kcal/mol)
C=Cc1cc(Br)cc(C=C)c1: 0.0
C=Cc1cccc(/C=C/Br)c1: 0.5
C=Cc1ccc(Br)cc1C=C: 1.5
C#Cc1cccc(CCBr)c1: 12.1
C#Cc1ccc(CC)cc1Br: 13.4
CC#C[C@H](Br)c1ccccc1: 13.6
C#CC[C@H](Br)c1ccccc1: 15.2
C#CCCc1cccc(Br)c1: 15.8
BrCC#CCc1ccccc1: 16.7

**C8H10O (±0.19 kcal/mol)**

C=COC/C=C\C#CC: 0.0
C=COC/C=C/C#CC: 0.3

**C8H8O (±0.4 kcal/mol)**

C=Cc1ccc(O)cc1: 0.0
O[C@H]1Cc2ccccc21: 15.4
C#C[C@H]1CC=CC(=O)C1: 36.3
C#Cc1cocc1CC: 41.5
C#CCCC(=O)CC#C: 71.2
C#C[C@@H]1[C@H]2[C@H](C(C)=O)[C@@H]12: 80.0

**C6H7NS (±0.18 kcal/mol)**

C#CC/C=C/C=N/S: 0.0
C#CC/C=C/C=N\S: 0.8
C#CC/C=C\C=N\S: 2.5
C#CC/C=C\C=N/S: 3.5

**C10H10N2O3S (±0.3 kcal/mol)**

CS(=O)(=O)/C(Cc1ccc(C#N)cc1)=N/O: 0.0
CS(=O)(=O)/C(Cc1ccc(C#N)cc1)=N\O: 3.0

**C19H30N3OP (±0.3 kcal/mol)**

CN[C@H](CO)c1cc(C#CP(C)C)cnc1C[C@@H]1CCCCCN1: 0.0
CN[C@H](CO)c1cc(C#CP(C)C)cnc1C[C@H]1CCCCCN1: 0.6